Computed conformers (gas phase, atoms numbered as in the SMILES, hydrogens last, ±0.4 kJ/mol)

O=C1[C@H](OC(F)(F)F)CC[C@H]1c1cccs1

conformer: shape | energy above the lowest (kJ/mol)
- 1: C2-C3-O4-C5 119°; C3-O4-C5-F6 -180°; C10-C11-C12-C13 -144° | 0.0
- 2: C2-C3-O4-C5 125°; C3-O4-C5-F6 59°; C10-C11-C12-C13 142° | 0.1
- 3: C2-C3-O4-C5 -76°; C3-O4-C5-F6 161°; C10-C11-C12-C13 -143° | 5.7
- 4: C2-C3-O4-C5 -77°; C3-O4-C5-F6 -79°; C10-C11-C12-C13 151° | 5.7

O=C1[C@H](Oc2ccccc2)CC[C@H]1C1CCC1

- 1: C2-C3-O4-C5 82°; C3-O4-C5-C6 171°; C12-C13-C14-C15 -62° | 0.0
- 2: C2-C3-O4-C5 85°; C3-O4-C5-C6 169°; C12-C13-C14-C15 -175° | 0.1
- 3: C2-C3-O4-C5 82°; C3-O4-C5-C6 171°; C12-C13-C14-C15 -70° | 0.2
- 4: C2-C3-O4-C5 166°; C3-O4-C5-C6 177°; C12-C13-C14-C15 -172° | 2.7
- 5: C2-C3-O4-C5 164°; C3-O4-C5-C6 -180°; C12-C13-C14-C15 72° | 3.1

O=C1[C@H](Oc2ccccc2)CC[C@H]1c1ccco1

- 1: C2-C3-O4-C5 84°; C3-O4-C5-C6 169°; C12-C13-C14-C15 -130° | 0.0
- 2: C2-C3-O4-C5 92°; C3-O4-C5-C6 162°; C12-C13-C14-C15 128° | 0.7
- 3: C2-C3-O4-C5 164°; C3-O4-C5-C6 180°; C12-C13-C14-C15 -128° | 2.1
- 4: C2-C3-O4-C5 164°; C3-O4-C5-C6 -180°; C12-C13-C14-C15 124° | 3.1

O=C1[C@H](Oc2ccccc2)CC[C@@H]1c1ccco1

- 1: C2-C3-O4-C5 81°; C3-O4-C5-C6 -8°; C12-C13-C14-C15 126° | 0.0
- 2: C2-C3-O4-C5 80°; C3-O4-C5-C6 -5°; C12-C13-C14-C15 125° | 0.0
- 3: C2-C3-O4-C5 81°; C3-O4-C5-C6 172°; C12-C13-C14-C15 -114° | 0.1
- 4: C2-C3-O4-C5 82°; C3-O4-C5-C6 171°; C12-C13-C14-C15 -115° | 0.1
- 5: C2-C3-O4-C5 84°; C3-O4-C5-C6 169°; C12-C13-C14-C15 128° | 0.2

O=C1[C@H](Oc2ccccc2)CC[C@H]1c1cccs1

- 1: C2-C3-O4-C5 88°; C3-O4-C5-C6 -16°; C12-C13-C14-C15 -144° | 0.0
- 2: C2-C3-O4-C5 88°; C3-O4-C5-C6 166°; C12-C13-C14-C15 -180° | 2.5
- 3: C2-C3-O4-C5 162°; C3-O4-C5-C6 -177°; C12-C13-C14-C15 -147° | 3.2
- 4: C2-C3-O4-C5 164°; C3-O4-C5-C6 0°; C12-C13-C14-C15 141° | 3.3
- 5: C2-C3-O4-C5 170°; C3-O4-C5-C6 -3°; C12-C13-C14-C15 146° | 3.7

O=C1[C@H](S)CC[C@H]1Br

- 1: C2-C3-S4-H10 50° | 0.0
- 2: C2-C3-S4-H10 40° | 6.8
- 3: C2-C3-S4-H10 -166° | 9.1
- 4: C2-C3-S4-H10 -61° | 10.3
- 5: C2-C3-S4-H10 -175° | 13.5